## Reaction enthalpies from bond strengths (calculated, isolated molecules, 298.15 K, bond dissociation enthalpies in kcal/mol, ±0.6 kcal/mol)

CSCC(C)(C)Cc1ccccc1 + [H][H] (hydrogen) -> CC(C)Cc1ccccc1 + CSC (dimethyl sulfide): ΔH -6.6 kcal/mol
  broken: C-C in CSCC(C)(C)Cc1ccccc1 79.7, H-H in [H][H] (hydrogen) 104.1
  formed: C-H in CC(C)Cc1ccccc1 96.9, C-H in CSC (dimethyl sulfide) 93.5